Deprotonation enthalpies of CC(=O)OCC(=O)NCC1CC1, computed (isolated molecules, 298.15 K, ±2 kJ/mol)

ion formed	atom	deprotonation enthalpy (kJ/mol)
CC(=O)OCC(=O)[N-]CC1CC1	N	1480
[CH2-]C(=O)OCC(=O)NCC1CC1	C	1494
CC(=O)O[CH-]C(=O)NCC1CC1	C	1548